Calculated deprotonation enthalpies of C=CC(SC=CP(C)C)S(C)(=O)=O (isolated molecules, 298.15 K, machine-learned potential, ±2 kJ/mol):

| ion formed | atom | deprotonation enthalpy (kJ/mol) |
| --- | --- | --- |
| C=C[C-](SC=CP(C)C)S(C)(=O)=O | C | 1413.3 |
| C=CC(SC=CP(C)C)S([CH2-])(=O)=O | C | 1495.2 |